## Conformers (calculated, gas phase, atoms numbered as in the SMILES, hydrogens last, ±0.4 kJ/mol)

### C[C@@H]1C[C@H](/N=C\c2cccc(C(N)=O)c2C(F)F)CS1

conformer: shape, relative energy (kJ/mol)
- 1: C3-C4-N5-C6 132°; N5-C6-C7-C8 81°; C10-C11-C12-N13 40°; C11-C12-N13-H32 176°; C11-C15-C16-F17 129°, 0.00
- 2: C3-C4-N5-C6 130°; N5-C6-C7-C8 81°; C10-C11-C12-N13 40°; C11-C12-N13-H32 176°; C11-C15-C16-F17 -114°, 0.02
- 3: C3-C4-N5-C6 114°; N5-C6-C7-C8 -80°; C10-C11-C12-N13 43°; C11-C12-N13-H32 175°; C11-C15-C16-F17 111°, 1.09
- 4: C3-C4-N5-C6 125°; N5-C6-C7-C8 58°; C10-C11-C12-N13 136°; C11-C12-N13-H32 -172°; C11-C15-C16-F17 98°, 3.72
- 5: C3-C4-N5-C6 125°; N5-C6-C7-C8 70°; C10-C11-C12-N13 -44°; C11-C12-N13-H32 -175°; C11-C15-C16-F17 176°, 4.17

### CCOc1c(S)ccc(C(C)=O)c1C(C)(C)CC(C)(C)CCCO

- 1: C1-C2-O3-C4 -177°; C2-O3-C4-C5 78°; C4-C5-S6-H30 18°; C8-C9-C10-C11 65°; C9-C13-C14-C15 -3°, 0.00
- 2: C1-C2-O3-C4 -177°; C2-O3-C4-C5 78°; C4-C5-S6-H30 19°; C8-C9-C10-C11 64°; C9-C13-C14-C15 -3°, 1.50
- 3: C1-C2-O3-C4 -174°; C2-O3-C4-C5 85°; C4-C5-S6-H30 16°; C8-C9-C10-C11 59°; C9-C13-C14-C15 171°, 3.31
- 4: C1-C2-O3-C4 -175°; C2-O3-C4-C5 -78°; C4-C5-S6-H30 -17°; C8-C9-C10-C11 -60°; C9-C13-C14-C15 -141°, 10.18
- 5: C1-C2-O3-C4 172°; C2-O3-C4-C5 -86°; C4-C5-S6-H30 -18°; C8-C9-C10-C11 -65°; C9-C13-C14-C15 -38°, 16.15

### NN[C@@H]1C[C@@H]2CCC[C@@]2(N)CN1

- 1: H13-N1-N2-C3 146°; N1-N2-C3-C4 178°; C8-C9-N10-H26 51°; N2 on C3 equatorial; C6 on C5 equatorial; C8 on C9 equatorial; N10 on C9 axial, 0.00
- 2: H13-N1-N2-C3 147°; N1-N2-C3-C4 178°; C8-C9-N10-H26 177°; N2 on C3 equatorial; C6 on C5 equatorial; C8 on C9 equatorial; N10 on C9 axial, 3.05
- 3: H13-N1-N2-C3 -25°; N1-N2-C3-C4 179°; C8-C9-N10-H26 66°; N2 on C3 equatorial; C6 on C5 equatorial; C8 on C9 equatorial; N10 on C9 axial, 7.17
- 4: H13-N1-N2-C3 35°; N1-N2-C3-C4 -164°; C8-C9-N10-H26 -56°; N2 on C3 equatorial; C6 on C5 equatorial; C8 on C9 equatorial; N10 on C9 axial, 7.35
- 5: H13-N1-N2-C3 99°; N1-N2-C3-C4 73°; C8-C9-N10-H26 -174°; N2 on C3 equatorial; C6 on C5 equatorial; C8 on C9 equatorial; N10 on C9 axial, 9.82

### NN[C@@H]1C[C@@H]2CCC[C@]2(N)CN1

- 1: H13-N1-N2-C3 -30°; N1-N2-C3-C4 175°; C8-C9-N10-H26 66°; hydrogen bond N1-H···N12 2.28 Å, 0.00
- 2: H13-N1-N2-C3 -25°; N1-N2-C3-C4 176°; C8-C9-N10-H26 -63°; N2 on C3 equatorial; C6 on C5 equatorial; C8 on C9 axial; N10 on C9 equatorial; hydrogen bond N1-H···N12 2.29 Å, 0.37
- 3: H13-N1-N2-C3 -155°; N1-N2-C3-C4 -170°; C8-C9-N10-H26 -50°; N2 on C3 axial; C6 on C5 axial; C8 on C9 equatorial; N10 on C9 axial, 0.54
- 4: H13-N1-N2-C3 25°; N1-N2-C3-C4 70°; C8-C9-N10-H26 58°; N2 on C3 equatorial; C6 on C5 equatorial; C8 on C9 axial; N10 on C9 equatorial, 1.92
- 5: H13-N1-N2-C3 153°; N1-N2-C3-C4 -69°; C8-C9-N10-H26 49°; N2 on C3 equatorial; C6 on C5 equatorial; C8 on C9 axial; N10 on C9 equatorial, 5.13